**Proton affinities (calculated, isolated molecules, 298.15 K, from a machine-learned potential, ±2 kJ/mol)**

CS(=O)(=O)COC(=O)C(N)c1ccccc1:

| ion formed | atom | proton affinity (kJ/mol) |
| --- | --- | --- |
| CS(=O)(=O)COC(=O)C([NH3+])c1ccccc1 | N | 934.3 |
| CS(=O)(=[OH+])COC(=O)C(N)c1ccccc1 | O | 831.0 |

FC(F)(F)On1ccnn1:

| ion formed | atom | proton affinity (kJ/mol) |
| --- | --- | --- |
| FC(F)(F)On1cc[nH+]n1 | N | 863.2 |
| FC(F)(F)On1ccn[nH+]1 | N | 808.7 |
| FC(F)(F)[OH+]n1ccnn1 | O | 591.9 |